# Geometry (computed, isolated molecules, Å, at the energy minimum)

18
C5H9BO3
O -0.5689 -1.9431 2.3883
O -2.3085 1.4082 -2.0057
H 2.8852 0.7483 -1.1799
H 0.7678 2.0327 -0.9578
B -0.8113 -0.8422 1.6285
C 0.8313 1.0210 -0.5558
C -0.5222 0.3493 -0.6453
O -1.1128 0.3332 2.2505
C -0.7681 -0.9714 0.0524
H 1.1016 1.1225 0.4991
H 1.6925 0.1702 -2.3490
C 1.9239 0.2475 -1.2877
H -0.0183 -1.7052 -0.2498
H -1.2635 1.0354 1.6123
H -1.7266 -1.3932 -0.2639
H 2.0283 -0.7611 -0.8908
H -0.6629 -1.7577 3.3253
C -1.4673 0.9055 -1.3704

Structure: CCC(=C=O)CB(O)O

17
C6H10O
H 0.3417 -2.1824 -1.7747
H -1.3778 -2.4182 -2.0746
H -0.0412 2.0339 -0.4342
O 1.8636 -1.4397 0.9679
C 0.9246 1.8548 1.4807
H 0.8564 1.2606 2.3918
H -0.7186 -2.7061 -0.4667
C -0.9203 -0.6111 -0.9814
C -0.6527 -2.0635 -1.3448
C -0.1041 1.4016 0.4559
C 0.0439 -0.0372 0.0267
C 1.0064 -0.7806 0.5245
H -1.9344 -0.5112 -0.5844
H 0.7698 2.8980 1.7480
H -0.8828 0.0067 -1.8831
H -1.1112 1.5393 0.8590
H 1.9368 1.7552 1.0894

Structure: CCC(=C=O)CC